Computed positions (Å), a molecule relaxed and distorted. Atoms in the order of the SMILES, hydrogens last

O=C(/C=C\c1ccncc1)OCC(F)F:

4.733 eV higher:
atom x y z
O1 -1.195 -0.162 0.489
C2 -0.767 1.130 0.615
C3 0.716 1.545 0.296
C4 1.761 0.853 -0.193
C5 1.884 -0.498 -0.444
C6 1.390 -1.550 0.533
C7 1.718 -2.957 0.218
N8 2.414 -3.415 -0.808
C9 3.001 -2.387 -1.709
C10 2.794 -1.053 -1.278
O11 -1.474 2.027 0.965
C12 -2.745 1.738 1.252
C13 -3.617 1.545 0.018
F14 -4.834 1.091 0.236
F15 -3.729 2.550 -0.742
H16 0.646 2.566 0.266
H17 2.583 1.371 -0.472
H18 0.790 -1.345 1.434
H19 1.392 -3.729 0.943
H20 3.578 -2.677 -2.379
H21 3.197 -0.292 -2.105
H22 -3.150 2.517 1.831
H23 -2.902 0.821 1.856
H24 -3.290 0.700 -0.616

Relaxed:
atom x y z
O1 -1.077 -0.135 0.492
C2 -0.690 1.005 0.554
C3 0.662 1.524 0.267
C4 1.733 0.822 -0.136
C5 1.923 -0.623 -0.335
C6 1.422 -1.610 0.510
C7 1.719 -2.939 0.237
N8 2.454 -3.347 -0.800
C9 2.938 -2.396 -1.602
C10 2.718 -1.039 -1.404
O11 -1.498 2.037 0.892
C12 -2.839 1.679 1.210
C13 -3.653 1.448 -0.040
F14 -4.924 1.163 0.344
F15 -3.694 2.584 -0.779
H16 0.749 2.597 0.340
H17 2.607 1.414 -0.383
H18 0.817 -1.357 1.364
H19 1.344 -3.719 0.887
H20 3.538 -2.734 -2.437
H21 3.153 -0.316 -2.081
H22 -3.258 2.524 1.749
H23 -2.862 0.779 1.820
H24 -3.285 0.640 -0.667